One bond to hydrogen stretched or pressed, computed positions (Å) and forces (kJ/mol/Å, ±0.9). Atoms in the order of the SMILES, hydrogens last

molecule,bond,relaxed length (Å),length (Å),"force on H, away from its neighbour (kJ/mol/Å)",energy above the relaxed shape (kJ/mol)
N#Cc1ccc(C2CCC2)cc1,C10–H21,1.090,1.003,357.3,14.3
C=C[C@H](N/C=C/[C@@H]1CO1)[S@@](C)=O,C8–H22,1.082,1.190,-262.1,15.7
CCC/N=C(/COc1ccccc1)OC,C11–H27,1.081,0.950,649.8,37.1

**N#Cc1ccc(C2CCC2)cc1**

atom,x (Å),y (Å),z (Å),Fx (kJ/mol/Å),Fy (kJ/mol/Å),Fz (kJ/mol/Å)
N1,1.544,0.986,5.271,-1.5,-1.3,-6.3
C2,1.295,0.776,4.159,1.6,1.5,7.8
C3,0.985,0.517,2.783,-0.7,-0.6,-3.1
C4,2.014,0.327,1.860,-3.5,-0.4,-0.8
C5,1.704,0.077,0.530,-1.3,0.5,4.0
C6,0.379,0.014,0.096,0.9,-1.5,-3.6
C7,0.062,-0.257,-1.341,8.2,2.2,-5.3
C8,-0.878,0.699,-2.120,-2.2,-0.6,1.3
C9,-1.416,-0.530,-2.883,4.3,-0.5,-4.3
C10,-0.907,-1.406,-1.718,240.0,31.7,-237.8
C11,-0.638,0.206,1.034,-1.3,0.4,2.7
C12,-0.347,0.456,2.366,3.1,0.0,-1.3
H13,3.042,0.374,2.188,2.0,0.3,0.4
H14,2.503,-0.071,-0.183,1.3,-0.1,-1.2
H15,0.991,-0.375,-1.900,-1.2,1.1,1.4
H16,-1.638,1.113,-1.458,0.7,0.3,-0.4
H17,-0.418,1.507,-2.685,0.8,0.7,-0.3
H18,-2.477,-0.560,-3.118,-0.4,-0.2,0.9
H19,-0.844,-0.711,-3.791,-1.1,1.1,0.3
H20,-0.471,-2.377,-1.944,4.3,3.6,-5.0
H21,-1.613,-1.519,-1.015,-252.0,-38.1,250.4
H22,-1.673,0.162,0.723,-0.9,-0.3,-0.6
H23,-1.138,0.604,3.085,-1.3,0.1,0.9

**C=C[C@H](N/C=C/[C@@H]1CO1)[S@@](C)=O**

atom,x (Å),y (Å),z (Å),Fx (kJ/mol/Å),Fy (kJ/mol/Å),Fz (kJ/mol/Å)
C1,-1.396,2.405,0.945,0.6,0.6,-1.0
C2,-0.683,1.305,1.184,0.3,-2.1,1.8
C3,0.562,0.961,0.436,-0.3,-1.4,-0.9
N4,0.843,-0.446,0.352,-0.8,0.0,-0.5
C5,0.157,-1.197,-0.597,-1.9,2.9,-0.4
C6,-0.965,-0.847,-1.240,1.9,-1.6,0.1
C7,-1.636,-1.754,-2.194,-2.8,-6.3,3.0
C8,-0.891,-2.626,-3.102,-115.6,-197.0,-78.9
O9,-1.509,-1.437,-3.592,6.8,-10.9,-1.0
S10,2.031,1.719,1.265,1.5,-0.8,0.4
C11,1.744,1.095,2.926,0.7,1.5,0.0
O12,3.194,0.947,0.748,-1.0,0.8,0.6
H13,-1.125,3.087,0.149,-0.4,-0.1,0.8
H14,-2.269,2.646,1.532,-0.1,0.0,-0.1
H15,-0.965,0.616,1.972,0.4,1.0,-1.3
H16,0.558,1.442,-0.551,-0.2,0.7,-0.2
H17,1.847,-0.601,0.330,0.5,-0.2,0.0
H18,0.600,-2.169,-0.771,0.3,-1.1,-0.5
H19,-1.441,0.107,-1.056,0.2,0.5,0.0
H20,-2.646,-2.058,-1.938,0.1,0.1,-0.4
H21,0.191,-2.599,-3.089,-0.1,-7.8,-4.9
H22,-1.384,-3.642,-3.477,111.1,222.3,83.4
H23,1.584,0.021,2.885,0.0,-1.7,-0.2
H24,2.655,1.323,3.475,-0.3,0.4,-0.2
H25,0.898,1.610,3.373,-0.9,0.5,0.4

**CCC/N=C(/COc1ccccc1)OC**

atom,x (Å),y (Å),z (Å),Fx (kJ/mol/Å),Fy (kJ/mol/Å),Fz (kJ/mol/Å)
C1,-3.291,0.702,1.110,-3.6,3.2,-2.2
C2,-3.165,1.888,0.165,2.8,-1.6,1.9
C3,-2.030,1.711,-0.828,1.2,-1.5,2.1
N4,-0.756,1.646,-0.123,-3.1,1.7,2.1
C5,0.278,1.354,-0.793,0.1,-1.9,-3.1
C6,1.614,1.331,-0.093,2.0,1.7,2.6
O7,2.330,0.117,-0.241,-0.2,0.2,0.1
C8,1.875,-0.981,0.440,0.7,-3.3,0.0
C9,2.635,-2.138,0.268,1.1,-1.7,-0.1
C10,2.270,-3.306,0.917,1.7,13.0,-5.9
C11,1.145,-3.333,1.739,164.4,531.0,-290.8
C12,0.397,-2.177,1.903,9.3,6.6,-9.1
C13,0.750,-0.992,1.258,-4.7,3.4,2.8
O14,0.204,1.100,-2.121,2.0,0.2,-2.0
C15,1.382,0.780,-2.862,-2.3,0.0,1.5
H16,-3.498,-0.214,0.555,-0.2,-1.3,-0.5
H17,-2.364,0.557,1.662,1.9,-0.2,2.1
H18,-4.097,0.850,1.828,1.3,-0.7,-0.9
H19,-4.096,2.028,-0.386,-1.8,0.1,-1.2
H20,-2.989,2.801,0.737,0.1,1.0,0.8
H21,-2.181,0.800,-1.414,-0.1,-0.6,-0.7
H22,-2.008,2.540,-1.539,-0.5,1.1,-1.7
H23,2.271,2.094,-0.508,-0.5,0.2,0.3
H24,1.430,1.563,0.955,0.4,-0.1,-1.4
H25,3.508,-2.095,-0.369,0.4,0.2,-0.5
H26,2.866,-4.198,0.781,-1.0,-0.5,0.6
H27,0.893,-4.135,2.182,-172.1,-548.6,302.7
H28,-0.480,-2.185,2.535,-0.9,-0.9,1.1
H29,0.139,-0.111,1.383,1.0,-0.7,-0.9
H30,1.718,-0.229,-2.640,0.1,-1.3,0.4
H31,2.188,1.482,-2.656,0.9,1.2,-0.3
H32,1.096,0.860,-3.905,-0.6,0.1,0.1